Calculated heats of reaction (isolated molecules, 298.15 K, ±0.03 eV)

| reaction | reaction enthalpy (eV) |
| --- | --- |
| C[Si](C)(C)c1cscn1 + ClCl -> C[Si](C)(C)c1ncsc1Cl + Cl | -1.057 |
| C[Si](C)(C)c1cscn1 + ClCl -> C[Si](C)(CCl)c1cscn1 + Cl | -1.115 |
| C[Si](C)(C)c1cscn1 + ClCl -> C[Si](C)(C)c1csc(Cl)n1 + Cl | -1.118 |
| C[Si](C)(C)c1cscn1 + O[N+](=O)[O-] -> C[Si](C)(C)c1ncsc1[N+](=O)[O-] + O | -1.059 |
| C[Si](C)(C)c1cscn1 + O[N+](=O)[O-] -> C[Si](C)(C)c1csc([N+](=O)[O-])n1 + O | -1.042 |
| CN(C)C1CC(CO)CCC1=O + ClCl -> CN(C)C1CC(CO)C(Cl)CC1=O + Cl | -1.361 |
| CN(C)C1CC(CO)CCC1=O + C -> CC1CCC(=O)C(N(C)C)C1 + CO | 0.220 |
| CN(C)C1CC(CO)CCC1=O + O -> CN(C)C1CC(CO)CCC1(O)O | -0.398 |
| CN(C)C1CC(CO)CCC1=O + ClCl -> CN(C)C1CC(Cl)(CO)CCC1=O + Cl | -1.459 |
| CN(C)C1CC(CO)CCC1=O + [H][H] -> CN(C)C1CC(CO)CCC1O | -0.788 |
| CN(C)C1CC(CO)CCC1=O + NO -> CN(C)C1CC(CO)CCC1=NO + O | -0.366 |
| CN(C)C1CC(CO)CCC1=O -> CN(C)C1CC(C=O)CCC1=O + [H][H] | 0.733 |
| CN(C)C1CC(CO)CCC1=O + CN -> CN=C1CCC(CO)CC1N(C)C + O | 0.084 |
| Cc1ccc2ccc(S)cc2n1 + O[N+](=O)[O-] -> Cc1nc2cc(S)ccc2cc1[N+](=O)[O-] + O | -1.160 |
| Cc1ccc2ccc(S)cc2n1 + ClCl -> Cc1ccc2cc(Cl)c(S)cc2n1 + Cl | -1.237 |
| Cc1ccc2ccc(S)cc2n1 + ClCl -> Sc1ccc2ccc(CCl)nc2c1 + Cl | -1.148 |
| Cc1ccc2ccc(S)cc2n1 + ClCl -> Cc1ccc2c(Cl)cc(S)cc2n1 + Cl | -1.258 |
| Cc1ccc2ccc(S)cc2n1 + O[N+](=O)[O-] -> Cc1ccc2cc([N+](=O)[O-])c(S)cc2n1 + O | -1.174 |
| CCC(C=O)Oc1ccccc1 + O -> CCC(Oc1ccccc1)C(O)O | -0.378 |
| CCC(C=O)Oc1ccccc1 + O[N+](=O)[O-] -> CCC(C=O)Oc1ccccc1[N+](=O)[O-] + O | -1.078 |
| CCC(C=O)Oc1ccccc1 + CO -> CCC(Oc1ccccc1)C(O)OC | -0.585 |
| CCC(C=O)Oc1ccccc1 + ClCl -> CCC(Cl)(C=O)Oc1ccccc1 + Cl | -1.282 |
| CCC(C=O)Oc1ccccc1 + ClCl -> CC(Cl)C(C=O)Oc1ccccc1 + Cl | -1.253 |
| CCC(C=O)Oc1ccccc1 + ClCl -> CCC(C=O)Oc1ccc(Cl)cc1 + Cl | -1.248 |
| CCC(C=O)Oc1ccccc1 + CN -> CCC(C=NC)Oc1ccccc1 + O | -0.271 |
| CCC(C=O)Oc1ccccc1 + O[N+](=O)[O-] -> CCC(C=O)Oc1cccc([N+](=O)[O-])c1 + O | -1.294 |
| C=Cc1cccc(-c2ccccc2)n1 + Br -> CC(Br)c1cccc(-c2ccccc2)n1 | -0.700 |
| C=Cc1cccc(-c2ccccc2)n1 + O[N+](=O)[O-] -> C=Cc1ccc([N+](=O)[O-])c(-c2ccccc2)n1 + O | -1.040 |
| C=Cc1cccc(-c2ccccc2)n1 + O -> OCCc1cccc(-c2ccccc2)n1 | -0.408 |
| C=Cc1cccc(-c2ccccc2)n1 + O[N+](=O)[O-] -> C=Cc1nc(-c2ccccc2)ccc1[N+](=O)[O-] + O | -1.094 |
| C=Cc1cccc(-c2ccccc2)n1 + [H][H] -> CCc1cccc(-c2ccccc2)n1 | -1.229 |
| C=Cc1cccc(-c2ccccc2)n1 + C=CC=C -> C1=CCC(c2cccc(-c3ccccc3)n2)CC1 | -1.654 |
| C=Cc1cccc(-c2ccccc2)n1 + BrBr -> BrCC(Br)c1cccc(-c2ccccc2)n1 | -1.179 |
| C=Cc1cccc(-c2ccccc2)n1 + Cl -> ClCCc1cccc(-c2ccccc2)n1 | -0.580 |
| C=Cc1cc([N+](=O)[O-])on1 + O -> CC(O)c1cc([N+](=O)[O-])on1 | -0.414 |
| C=Cc1cc([N+](=O)[O-])on1 + Br -> CC(Br)c1cc([N+](=O)[O-])on1 | -0.660 |
| C=Cc1cc([N+](=O)[O-])on1 + [H][H] -> CCc1cc([N+](=O)[O-])on1 | -1.276 |
| C=Cc1cc([N+](=O)[O-])on1 + Cl -> CC(Cl)c1cc([N+](=O)[O-])on1 | -0.566 |
| C=Cc1cc([N+](=O)[O-])on1 + C=CC=C -> O=[N+]([O-])c1cc(C2CC=CCC2)no1 | -1.685 |
| C=Cc1cc([N+](=O)[O-])on1 + Cl -> O=[N+]([O-])c1cc(CCCl)no1 | -0.559 |
| C=Cc1cc([N+](=O)[O-])on1 + ClCl -> C=Cc1noc([N+](=O)[O-])c1Cl + Cl | -0.918 |
| NCN1CCN(Cc2ccccc2)CC1 + ClCl -> NCN1CCN(Cc2ccccc2Cl)CC1 + Cl | -1.273 |
| NCN1CCN(Cc2ccccc2)CC1 + ClCl -> NC(Cl)N1CCN(Cc2ccccc2)CC1 + Cl | -1.590 |
| NCN1CCN(Cc2ccccc2)CC1 + C -> CN1CCN(CN)CC1 + Cc1ccccc1 | 0.170 |
| NCN1CCN(Cc2ccccc2)CC1 + ClCl -> NCN1CCN(C(Cl)c2ccccc2)CC1 + Cl | -1.470 |
| NCN1CCN(Cc2ccccc2)CC1 + ClCl -> NCN1CCN(Cc2ccc(Cl)cc2)CC1 + Cl | -1.301 |
| NCN1CCN(Cc2ccccc2)CC1 + O[N+](=O)[O-] -> NCN1CCN(Cc2cccc([N+](=O)[O-])c2)CC1 + O | -1.346 |
| NCN1CCN(Cc2ccccc2)CC1 + O[N+](=O)[O-] -> NCN1CCN(Cc2ccccc2[N+](=O)[O-])CC1 + O | -1.068 |